**Reaction enthalpies from bond strengths (calculated, gas phase, 298.15 K, bond dissociation enthalpies in kcal/mol, ±0.6 kcal/mol)**

CC(=O)COC(=O)c1cccc(C(C)=O)c1 + O -> CC(=O)COC(=O)c1cccc(C(=O)O)c1 + C; broken C-C in CC(=O)COC(=O)c1cccc(C(C)=O)c1 85.6, O-H in O 118.6; formed C-O in CC(=O)COC(=O)c1cccc(C(=O)O)c1 109.8, C-H in C 104.7; ΔH 204.2 - 214.5 = -10.3 kcal/mol